**Conformers (calculated, isolated molecules, atoms numbered as in the SMILES, hydrogens last, from a machine-learned potential, ±0.004 eV)**

COC(=O)/C=N/OC(=O)C[C@@H]1CO1

conformer	shape	relative energy (eV)
1	C1-O2-C3-O4 1°; O2-C3-C5-N6 2°; C5-N6-O7-C8 180°; N6-O7-C8-O9 -1°; O7-C8-C10-C11 179°	0.000
2	C1-O2-C3-O4 0°; O2-C3-C5-N6 -1°; C5-N6-O7-C8 179°; N6-O7-C8-O9 178°; O7-C8-C10-C11 -172°	0.002
3	C1-O2-C3-O4 1°; O2-C3-C5-N6 6°; C5-N6-O7-C8 -178°; N6-O7-C8-O9 -178°; O7-C8-C10-C11 -76°	0.007
4	C1-O2-C3-O4 0°; O2-C3-C5-N6 3°; C5-N6-O7-C8 180°; N6-O7-C8-O9 -1°; O7-C8-C10-C11 -75°	0.027

C1COC[C@@]23CCC[C@@H]2CNC[C@@H]3C1

conformer	shape	relative energy (eV)
1	C4 on C5 equatorial; C6 on C5 axial; C8 on C9 equatorial; C14 on C13 equatorial	0.000
2	differs in other angles	0.053
3	C4 on C5 equatorial; C6 on C5 axial; C8 on C9 equatorial; C14 on C13 equatorial	0.085
4	differs in other angles	0.109
5	differs in other angles	0.149

C1COC[C@@]23CCC[C@@H]2CNC[C@H]3C1

conformer	shape	relative energy (eV)
1	C4 on C5 equatorial; C6 on C5 axial; C8 on C9 equatorial; C14 on C13 axial	0.000
2	C4 on C5 axial; C6 on C5 equatorial; C8 on C9 axial; C14 on C13 equatorial	0.062
3	C4 on C5 equatorial; C6 on C5 axial; C8 on C9 equatorial; C14 on C13 axial	0.172

CC(C)CC(=O)/C=C\CC(=O)O

conformer	shape	relative energy (eV)
1	C1-C2-C4-C5 -168°; C2-C4-C5-O6 15°; C4-C5-C7-C8 154°; C7-C8-C9-C10 94°; C8-C9-C10-O11 103°; hydrogen bond O12-H···O6 1.77 Å	0.000
2	C1-C2-C4-C5 -168°; C2-C4-C5-O6 11°; C4-C5-C7-C8 -152°; C7-C8-C9-C10 -93°; C8-C9-C10-O11 -102°; hydrogen bond O12-H···O6 1.76 Å	0.003
3	C1-C2-C4-C5 -174°; C2-C4-C5-O6 -102°; C4-C5-C7-C8 157°; C7-C8-C9-C10 93°; C8-C9-C10-O11 101°; hydrogen bond O12-H···O6 1.76 Å	0.018
4	C1-C2-C4-C5 168°; C2-C4-C5-O6 -10°; C4-C5-C7-C8 -176°; C7-C8-C9-C10 174°; C8-C9-C10-O11 3°	0.035
5	C1-C2-C4-C5 66°; C2-C4-C5-O6 -81°; C4-C5-C7-C8 156°; C7-C8-C9-C10 93°; C8-C9-C10-O11 102°; hydrogen bond O12-H···O6 1.75 Å	0.059

COC(=O)N1CCCCC1=O

conformer	shape	relative energy (eV)
1	C1-O2-C3-O4 6°; O2-C3-N5-C6 -165°	0.000
2	C1-O2-C3-O4 -2°; O2-C3-N5-C6 -14°	0.095
3	C1-O2-C3-O4 -1°; O2-C3-N5-C6 -11°	0.155

N#C[C@@]12NCS[C@@]1(O[C@@H]1CCN1)SCC[C@@H]2C=O

conformer	shape	relative energy (eV)
1	S6-C7-O8-C9 67°; C7-O8-C9-C10 -161°; C15-C16-C17-O18 170°; C2 on C3 axial; N4 on C3 equatorial; S6 on C7 equatorial; O8 on C7 axial; C17 on C16 axial; hydrogen bond N4-H···O18 2.22 Å	0.000
2	S6-C7-O8-C9 63°; C7-O8-C9-C10 -108°; C15-C16-C17-O18 11°; C2 on C3 axial; N4 on C3 equatorial; S6 on C7 equatorial; O8 on C7 axial; C17 on C16 axial	0.134
3	S6-C7-O8-C9 53°; C7-O8-C9-C10 -107°; C15-C16-C17-O18 173°; C2 on C3 axial; N4 on C3 equatorial; S6 on C7 equatorial; O8 on C7 axial; C17 on C16 axial; hydrogen bond N4-H···O18 2.19 Å	0.165